Bond lengths and angles, computed (gas phase, atoms numbered as in the SMILES, hydrogens last)

C/N=C(\CC(=O)OC)c1ccc(C)cc1

{"bond": "C1-N2", "length_angstrom": 1.453}
{"bond": "N2=C3", "length_angstrom": 1.275}
{"bond": "C3-C4", "length_angstrom": 1.519}
{"bond": "C4-C5", "length_angstrom": 1.510}
{"bond": "C5=O6", "length_angstrom": 1.204}
{"bond": "C5-O7", "length_angstrom": 1.341}
{"bond": "O7-C8", "length_angstrom": 1.433}
{"bond": "C3-C9", "length_angstrom": 1.486}
{"bond": "C9:C10", "length_angstrom": 1.400}
{"bond": "C10:C11", "length_angstrom": 1.383}
{"bond": "C11:C12", "length_angstrom": 1.399}
{"bond": "C12-C13", "length_angstrom": 1.502}
{"bond": "C12:C14", "length_angstrom": 1.389}
{"bond": "C14:C15", "length_angstrom": 1.394}
{"bond": "C15:C9", "length_angstrom": 1.395}

{"angle": "C1-N2-C3", "value_degrees": 119.8}
{"angle": "N2-C3-C4", "value_degrees": 124.5}
{"angle": "N2-C3-C9", "value_degrees": 118.3}
{"angle": "C4-C3-C9", "value_degrees": 117.1}
{"angle": "C3-C4-C5", "value_degrees": 112.9}
{"angle": "C4-C5-O6", "value_degrees": 125.3}
{"angle": "C4-C5-O7", "value_degrees": 111.1}
{"angle": "O6-C5-O7", "value_degrees": 123.7}
{"angle": "C5-O7-C8", "value_degrees": 114.5}
{"angle": "C3-C9-C10", "value_degrees": 119.7}
{"angle": "C3-C9-C15", "value_degrees": 121.9}
{"angle": "C10-C9-C15", "value_degrees": 118.4}
{"angle": "C9-C10-C11", "value_degrees": 120.6}
{"angle": "C10-C11-C12", "value_degrees": 121.2}

C/N=C(/CC(C)(C)C)C(=O)O

{"bond": "C1-N2", "length_angstrom": 1.453}
{"bond": "N2=C3", "length_angstrom": 1.272}
{"bond": "C3-C4", "length_angstrom": 1.504}
{"bond": "C4-C5", "length_angstrom": 1.543}
{"bond": "C5-C6", "length_angstrom": 1.528}
{"bond": "C5-C7", "length_angstrom": 1.527}
{"bond": "C5-C8", "length_angstrom": 1.526}
{"bond": "C3-C9", "length_angstrom": 1.512}
{"bond": "C9=O10", "length_angstrom": 1.203}
{"bond": "C9-O11", "length_angstrom": 1.348}

{"angle": "C1-N2-C3", "value_degrees": 121.9}
{"angle": "N2-C3-C4", "value_degrees": 119.7}
{"angle": "N2-C3-C9", "value_degrees": 122.7}
{"angle": "C4-C3-C9", "value_degrees": 117.6}
{"angle": "C3-C4-C5", "value_degrees": 114.9}
{"angle": "C4-C5-C6", "value_degrees": 111.5}
{"angle": "C4-C5-C7", "value_degrees": 107.3}
{"angle": "C4-C5-C8", "value_degrees": 110.1}
{"angle": "C6-C5-C7", "value_degrees": 108.9}
{"angle": "C6-C5-C8", "value_degrees": 109.6}
{"angle": "C7-C5-C8", "value_degrees": 109.4}
{"angle": "C3-C9-O10", "value_degrees": 125.3}
{"angle": "C3-C9-O11", "value_degrees": 111.8}
{"angle": "O10-C9-O11", "value_degrees": 122.8}

C/N=C(\CC(C)(C)C)C(=O)O

{"bond": "C1-N2", "length_angstrom": 1.447}
{"bond": "N2=C3", "length_angstrom": 1.275}
{"bond": "C3-C4", "length_angstrom": 1.500}
{"bond": "C4-C5", "length_angstrom": 1.548}
{"bond": "C5-C6", "length_angstrom": 1.527}
{"bond": "C5-C7", "length_angstrom": 1.526}
{"bond": "C5-C8", "length_angstrom": 1.527}
{"bond": "C3-C9", "length_angstrom": 1.522}
{"bond": "C9=O10", "length_angstrom": 1.202}
{"bond": "C9-O11", "length_angstrom": 1.331}

{"angle": "C1-N2-C3", "value_degrees": 122.5}
{"angle": "N2-C3-C4", "value_degrees": 129.8}
{"angle": "N2-C3-C9", "value_degrees": 113.5}
{"angle": "C4-C3-C9", "value_degrees": 116.7}
{"angle": "C3-C4-C5", "value_degrees": 114.9}
{"angle": "C4-C5-C6", "value_degrees": 111.3}
{"angle": "C4-C5-C7", "value_degrees": 110.9}
{"angle": "C4-C5-C8", "value_degrees": 107.1}
{"angle": "C6-C5-C7", "value_degrees": 109.1}
{"angle": "C6-C5-C8", "value_degrees": 109.2}
{"angle": "C7-C5-C8", "value_degrees": 109.2}
{"angle": "C3-C9-O10", "value_degrees": 122.9}
{"angle": "C3-C9-O11", "value_degrees": 113.8}
{"angle": "O10-C9-O11", "value_degrees": 123.3}

C/N=C(/CC(C)(C)C)C(C)=O

{"bond": "C1-N2", "length_angstrom": 1.453}
{"bond": "N2=C3", "length_angstrom": 1.274}
{"bond": "C3-C4", "length_angstrom": 1.506}
{"bond": "C4-C5", "length_angstrom": 1.544}
{"bond": "C5-C6", "length_angstrom": 1.528}
{"bond": "C5-C7", "length_angstrom": 1.527}
{"bond": "C5-C8", "length_angstrom": 1.527}
{"bond": "C3-C9", "length_angstrom": 1.517}
{"bond": "C9-C10", "length_angstrom": 1.506}
{"bond": "C9=O11", "length_angstrom": 1.213}

{"angle": "C1-N2-C3", "value_degrees": 121.6}
{"angle": "N2-C3-C4", "value_degrees": 118.4}
{"angle": "N2-C3-C9", "value_degrees": 123.4}
{"angle": "C4-C3-C9", "value_degrees": 118.2}
{"angle": "C3-C4-C5", "value_degrees": 115.3}
{"angle": "C4-C5-C6", "value_degrees": 111.6}
{"angle": "C4-C5-C7", "value_degrees": 107.3}
{"angle": "C4-C5-C8", "value_degrees": 110.1}
{"angle": "C6-C5-C7", "value_degrees": 108.7}
{"angle": "C6-C5-C8", "value_degrees": 109.6}
{"angle": "C7-C5-C8", "value_degrees": 109.5}
{"angle": "C3-C9-C10", "value_degrees": 117.0}
{"angle": "C3-C9-O11", "value_degrees": 121.0}
{"angle": "C10-C9-O11", "value_degrees": 122.1}

C/N=C(\CC(C)(C)C)C(C)=O

{"bond": "C1-N2", "length_angstrom": 1.447}
{"bond": "N2=C3", "length_angstrom": 1.277}
{"bond": "C3-C4", "length_angstrom": 1.505}
{"bond": "C4-C5", "length_angstrom": 1.546}
{"bond": "C5-C6", "length_angstrom": 1.527}
{"bond": "C5-C7", "length_angstrom": 1.527}
{"bond": "C5-C8", "length_angstrom": 1.527}
{"bond": "C3-C9", "length_angstrom": 1.516}
{"bond": "C9-C10", "length_angstrom": 1.502}
{"bond": "C9=O11", "length_angstrom": 1.214}

{"angle": "C1-N2-C3", "value_degrees": 121.6}
{"angle": "N2-C3-C4", "value_degrees": 129.1}
{"angle": "N2-C3-C9", "value_degrees": 114.5}
{"angle": "C4-C3-C9", "value_degrees": 116.3}
{"angle": "C3-C4-C5", "value_degrees": 114.7}
{"angle": "C4-C5-C6", "value_degrees": 111.1}
{"angle": "C4-C5-C7", "value_degrees": 107.5}
{"angle": "C4-C5-C8", "value_degrees": 110.9}
{"angle": "C6-C5-C7", "value_degrees": 109.1}
{"angle": "C6-C5-C8", "value_degrees": 109.0}
{"angle": "C7-C5-C8", "value_degrees": 109.2}
{"angle": "C3-C9-C10", "value_degrees": 117.9}
{"angle": "C3-C9-O11", "value_degrees": 119.9}
{"angle": "C10-C9-O11", "value_degrees": 122.2}

C/N=C(/CC(C)(C)C)C(C)C

{"bond": "C1-N2", "length_angstrom": 1.457}
{"bond": "N2=C3", "length_angstrom": 1.275}
{"bond": "C3-C4", "length_angstrom": 1.511}
{"bond": "C4-C5", "length_angstrom": 1.535}
{"bond": "C5-C6", "length_angstrom": 1.530}
{"bond": "C5-C7", "length_angstrom": 1.527}
{"bond": "C5-C8", "length_angstrom": 1.528}
{"bond": "C3-C9", "length_angstrom": 1.522}
{"bond": "C9-C10", "length_angstrom": 1.527}
{"bond": "C9-C11", "length_angstrom": 1.531}

{"angle": "C1-N2-C3", "value_degrees": 119.5}
{"angle": "N2-C3-C4", "value_degrees": 120.2}
{"angle": "N2-C3-C9", "value_degrees": 124.4}
{"angle": "C4-C3-C9", "value_degrees": 115.4}
{"angle": "C3-C4-C5", "value_degrees": 120.2}
{"angle": "C4-C5-C6", "value_degrees": 106.6}
{"angle": "C4-C5-C7", "value_degrees": 111.2}
{"angle": "C4-C5-C8", "value_degrees": 111.6}
{"angle": "C6-C5-C7", "value_degrees": 108.6}
{"angle": "C6-C5-C8", "value_degrees": 108.4}
{"angle": "C7-C5-C8", "value_degrees": 110.3}
{"angle": "C3-C9-C10", "value_degrees": 113.4}
{"angle": "C3-C9-C11", "value_degrees": 109.4}
{"angle": "C10-C9-C11", "value_degrees": 110.6}